Bond strengths, computed (gas phase, 298.15 K, some bonds left out, machine-learned potential, ±0.02 eV)

C=NCCCl

bond,radicals formed,bond dissociation enthalpy (eV)
C-H,C=NC[CH]Cl + [H] (hydrogen atom),4.278
C-H,[CH]=NCCCl + [H] (hydrogen atom),4.249
C-H,C=N[CH]CCl + [H] (hydrogen atom),3.752
C-Cl,[CH2]CN=C + [Cl] (chlorine atom),3.702
C-C,[CH2]N=C + [CH2]Cl,3.326
C-N,C=[N] + [CH2]CCl,3.177

O=C(O)CCSCC(F)F

bond,radicals formed,bond dissociation enthalpy (eV)
C-F,O=C(O)CCSC[CH]F + [F] (fluorine atom),5.209
O-H,[O]C(=O)CCSCC(F)F + [H] (hydrogen atom),4.772
C-O,O=[C]CCSCC(F)F + [OH] (hydroxyl radical),4.745
C-H,O=C(O)CCSC[C](F)F + [H] (hydrogen atom),4.436
C-H,O=C(O)CCS[CH]C(F)F + [H] (hydrogen atom),4.099
C-H,O=C(O)C[CH]SCC(F)F + [H] (hydrogen atom),4.089
C-H,O=C(O)[CH]CSCC(F)F + [H] (hydrogen atom),4.049
C-C,O=[C]O + [CH2]CSCC(F)F,3.950
C-C,[CH2]SCCC(=O)O + F[CH]F,3.778
C-C,[CH2]C(=O)O + [CH2]SCC(F)F,3.431
C-S,O=C(O)CC[S] + [CH2]C(F)F,3.247
C-S,[CH2]CC(=O)O + FC(F)C[S],3.209

CN(C)c1c[nH]c(C#N)n1

bond,radicals formed,bond dissociation enthalpy (eV)
C-C,CN(C)c1c[nH][c]n1 + [C]#N,5.881
C-H,CN(C)c1[c][nH]c(C#N)n1 + [H] (hydrogen atom),4.737
C-N,C[N]C + N#Cc1n[c]c[nH]1,4.464
C-H,[CH2]N(C)c1c[nH]c(C#N)n1 + [H] (hydrogen atom),3.985
N-H,CN(C)C1=C[N]C(C#N)=N1 + [H] (hydrogen atom),3.406
C-N,[CH3] (methyl radical) + C[N]c1c[nH]c(C#N)n1,3.054

CN(CNCc1c(C#N)nnc2ccccc12)c1nnon1

bond,radicals formed,bond dissociation enthalpy (eV)
C-C,CN(CNCc1[c]nnc2ccccc12)c1nnon1 + [C]#N,5.606
C-H,CN(CNCc1c(C#N)nnc2[c]cccc12)c1nnon1 + [H] (hydrogen atom),5.023
C-H,CN(CNCc1c(C#N)nnc2c[c]ccc12)c1nnon1 + [H] (hydrogen atom),4.928
C-H,CN(CNCc1c(C#N)nnc2cc[c]cc12)c1nnon1 + [H] (hydrogen atom),4.923
C-N,C[N]CNCc1c(C#N)nnc2ccccc12 + [c]1nnon1,4.868
C-H,CN(CNCc1c(C#N)nnc2ccc[c]c12)c1nnon1 + [H] (hydrogen atom),4.836
C-C,[CH2]NCN(C)c1nnon1 + N#Cc1[c]c2ccccc2nn1,4.259
N-H,CN(C[N]Cc1c(C#N)nnc2ccccc12)c1nnon1 + [H] (hydrogen atom),4.205
C-H,[CH2]N(CNCc1c(C#N)nnc2ccccc12)c1nnon1 + [H] (hydrogen atom),4.143
C-H,CN([CH]NCc1c(C#N)nnc2ccccc12)c1nnon1 + [H] (hydrogen atom),4.050
C-N,[CH2]N(C)c1nnon1 + N#Cc1nnc2ccccc2c1C[NH],3.557
C-H,CN(CN[CH]c1c(C#N)nnc2ccccc12)c1nnon1 + [H] (hydrogen atom),3.551
C-N,CN(C[NH])c1nnon1 + [CH2]c1c(C#N)nnc2ccccc12,3.138